Vibrations (calculated, isolated molecules, harmonic)

COCc1ccc(COC)[nH]1, C8H13NO2

Vibrational wavenumbers, cm⁻¹: 30, 56, 81, 88, 129, 146, 207, 227, 269, 309, 363, 403, 468, 482, 538, 628, 660, 712, 774, 797, 850, 940, 942, 990, 999, 1024, 1032, 1058, 1137, 1138, 1185, 1186, 1199, 1220, 1223, 1263, 1294, 1302, 1320, 1388, 1392, 1456, 1470, 1478, 1481, 1495, 1496, 1500, 1501, 1517, 1518, 1556, 1636, 3002, 3003, 3015, 3016, 3065, 3066, 3087, 3087, 3143, 3144, 3242, 3256, 3660
Zero-point energy: 129.2 kcal/mol
Entropy at 298.15 K (vibrations below 60 cm^-1 counted as 60): 444.8 J/(mol K)
Rotational constants (GHz): 2.145, 0.588, 0.543

COCc1ccc(N(C)C)[nH]1, C8H14N2O

Vibrational wavenumbers, cm⁻¹: 37, 45, 82, 124, 155, 190, 221, 245, 265, 294, 371, 377, 400, 457, 484, 494, 608, 643, 700, 751, 769, 831, 936, 937, 1002, 1009, 1028, 1060, 1076, 1124, 1132, 1183, 1186, 1187, 1218, 1228, 1269, 1275, 1313, 1341, 1390, 1442, 1454, 1470, 1474, 1477, 1492, 1494, 1500, 1503, 1509, 1517, 1518, 1581, 1642, 2967, 2974, 3001, 3014, 3063, 3084, 3090, 3092, 3136, 3140, 3141, 3244, 3266, 3674
Zero-point energy: 136.4 kcal/mol
Entropy at 298.15 K (vibrations below 60 cm^-1 counted as 60): 448.4 J/(mol K)
Rotational constants (GHz): 2.279, 0.620, 0.544